Effects of one substituent (calculated, gas phase, 298.15 K, ±0.5 kcal/mol)

Bond dissociation enthalpy

{"substituent": "cyclopropyl", "molecule": "c1ccc(CCCCCC2CC2)cc1", "product": "[CH](CCCCc1ccccc1)C1CC1 + [H]", "bond_dissociation_enthalpy_kcal_per_mol": 96.5}
{"substituent": "ethyl", "molecule": "CCCCCCCc1ccccc1", "product": "CC[CH]CCCCc1ccccc1 + [H]", "bond_dissociation_enthalpy_kcal_per_mol": 98.7}
{"substituent": "isopropyl", "molecule": "CC(C)CCCCCc1ccccc1", "product": "CC(C)[CH]CCCCc1ccccc1 + [H]", "bond_dissociation_enthalpy_kcal_per_mol": 99.1}
{"substituent": "tert-butyl", "molecule": "CC(C)(C)CCCCCc1ccccc1", "product": "CC(C)(C)[CH]CCCCc1ccccc1 + [H]", "bond_dissociation_enthalpy_kcal_per_mol": 99.3}
{"substituent": "methylsulfonyl", "molecule": "CS(=O)(=O)CCCCCc1ccccc1", "product": "CS(=O)(=O)[CH]CCCCc1ccccc1 + [H]", "bond_dissociation_enthalpy_kcal_per_mol": 100.5}

Proton affinity

{"substituent": "cyano", "molecule": "N#CCOC(=O)CC#N", "product": "N#CCOC(=[OH+])CC#N", "proton_affinity_kcal_per_mol": 176.5}
{"substituent": "ethynyl", "molecule": "C#CCC(=O)OCC#N", "product": "C#CCC(=[OH+])OCC#N", "proton_affinity_kcal_per_mol": 189.0}
{"substituent": "vinyl", "molecule": "C=CCC(=O)OCC#N", "product": "C=CCC(=[OH+])OCC#N", "proton_affinity_kcal_per_mol": 191.1}
{"substituent": "phenyl", "molecule": "N#CCOC(=O)Cc1ccccc1", "product": "N#CCOC(=[OH+])Cc1ccccc1", "proton_affinity_kcal_per_mol": 195.1}
{"substituent": "hydroxymethyl", "molecule": "N#CCOC(=O)CCO", "product": "N#CCOC(=[OH+])CCO", "proton_affinity_kcal_per_mol": 198.1}